# Conformers (computed, gas phase, atoms numbered as in the SMILES, hydrogens last, machine-learned potential, ±0.4 kJ/mol)

## Fc1ccc(/C=C/CBr)cc1

conformer: shape | ΔE (kJ/mol)
1: C4-C5-C6-C7 7°; C6-C7-C8-Br9 -113° | 0.00
2: C4-C5-C6-C7 167°; C6-C7-C8-Br9 1° | 6.31

19
Fc1ccc(/C=C/CBr)cc1 conformer 1, 0.00 kJ/mol
F 2.435 -1.566 3.367
C 1.735 -1.011 2.366
C 1.198 -1.835 1.390
C 0.477 -1.259 0.356
C 0.285 0.126 0.292
C -0.482 0.776 -0.773
C -1.203 0.171 -1.725
C -1.931 0.929 -2.766
Br -3.872 0.721 -2.540
C 0.852 0.919 1.293
C 1.578 0.360 2.338
H 1.354 -2.902 1.447
H 0.066 -1.900 -0.411
H -0.457 1.862 -0.765
H -1.290 -0.907 -1.763
H -1.739 0.562 -3.769
H -1.740 1.995 -2.713
H 0.717 1.992 1.256
H 2.015 0.968 3.116

19
Fc1ccc(/C=C/CBr)cc1 conformer 2, 6.31 kJ/mol
F -2.364 3.524 1.313
C -1.604 2.467 0.984
C -0.791 1.900 1.946
C -0.006 0.811 1.588
C -0.033 0.285 0.294
C 0.813 -0.875 -0.012
C 0.722 -1.641 -1.101
C 1.569 -2.821 -1.444
Br 2.921 -3.270 -0.127
C -0.864 0.898 -0.651
C -1.653 1.987 -0.314
H -0.776 2.307 2.946
H 0.637 0.355 2.329
H 1.562 -1.120 0.731
H -0.037 -1.436 -1.849
H 2.114 -2.655 -2.370
H 0.966 -3.718 -1.557
H -0.886 0.534 -1.668
H -2.291 2.469 -1.039

## O=C[C@H](Cc1ccncc1)[C@H]1CO1

1: O1-C2-C3-C4 -1°; C2-C3-C4-C5 172°; C3-C4-C5-C6 103°; C2-C3-C11-C12 -140° | 0.00
2: O1-C2-C3-C4 -13°; C2-C3-C4-C5 -77°; C3-C4-C5-C6 -93°; C2-C3-C11-C12 -143° | 3.20
3: O1-C2-C3-C4 14°; C2-C3-C4-C5 73°; C3-C4-C5-C6 -99°; C2-C3-C11-C12 -140° | 3.33
4: O1-C2-C3-C4 -112°; C2-C3-C4-C5 179°; C3-C4-C5-C6 97°; C2-C3-C11-C12 -16° | 5.68

## O=C[C@H](Cc1ccncc1)[C@@H]1CO1

1: O1-C2-C3-C4 19°; C2-C3-C4-C5 72°; C3-C4-C5-C6 -97°; C2-C3-C11-C12 -89° | 0.00
2: O1-C2-C3-C4 -13°; C2-C3-C4-C5 -75°; C3-C4-C5-C6 -89°; C2-C3-C11-C12 -92° | 0.26
3: O1-C2-C3-C4 129°; C2-C3-C4-C5 -69°; C3-C4-C5-C6 90°; C2-C3-C11-C12 -105° | 0.55
4: O1-C2-C3-C4 26°; C2-C3-C4-C5 72°; C3-C4-C5-C6 -94°; C2-C3-C11-C12 42° | 1.08
5: O1-C2-C3-C4 -17°; C2-C3-C4-C5 -76°; C3-C4-C5-C6 85°; C2-C3-C11-C12 32° | 1.72

## COC(=O)[C@H]1CCN(S)C1

1: C1-O2-C3-O4 -1°; O2-C3-C5-C6 168°; C7-N8-S9-H19 62° | 0.00
2: C1-O2-C3-O4 1°; O2-C3-C5-C6 93°; C7-N8-S9-H19 63° | 1.59
3: C1-O2-C3-O4 -1°; O2-C3-C5-C6 178°; C7-N8-S9-H19 -62° | 2.48
4: C1-O2-C3-O4 0°; O2-C3-C5-C6 57°; C7-N8-S9-H19 -63° | 3.48
5: C1-O2-C3-O4 0°; O2-C3-C5-C6 -48°; C7-N8-S9-H19 63° | 4.43

## C#C[C@]12C[C@H](P(C)C)CCC[C@H]1CCCCN2

1: C4-C5-P6-C7 170° | 0.00
2: C4-C5-P6-C7 57° | 2.12
3: C4-C5-P6-C7 -79° | 4.53
4: C4-C5-P6-C7 72° | 17.92
5: C4-C5-P6-C7 41° | 21.91

## C#C[C@]12C[C@H](P(C)C)CCC[C@@H]1CCCCN2

1: C4-C5-P6-C7 170° | 0.00
2: C4-C5-P6-C7 -79° | 4.73
3: C4-C5-P6-C7 74° | 9.97
4: C4-C5-P6-C7 173° | 11.09
5: C4-C5-P6-C7 -50° | 12.84